Isomers of C9H14N4OS2, calculated (gas phase, 298.15 K, from a machine-learned potential, ±1.1 kJ/mol)

isomer: enthalpy above the lowest of these (kJ/mol)
C[C@@H]1N[C@@H]2OCC[C@@H]2C[C@@H]1Sc1nnns1: 14
C[C@@H]1N[C@@H]2OCC[C@@H]2C[C@H]1Sc1nnns1: 0
C[C@@H]1N[C@@H]2OCC[C@H]2C[C@@H]1Sc1nnns1: 21
C[C@@H]1N[C@H]2OCC[C@@H]2C[C@H]1Sc1nnns1: 27